Bond strengths, calculated (gas phase, 298.15 K, some bonds left out, from a machine-learned potential, ±0.02 eV)

ClCNCOc1cnnnc1:

| bond | radicals formed | bond dissociation enthalpy (eV) |
| --- | --- | --- |
| C-Cl | [Cl] + [CH2]NCOc1cnnnc1 | 3.493 |
| C-N | [CH2]Cl + [NH]COc1cnnnc1 | 3.758 |
| C-N | [NH]CCl + [CH2]Oc1cnnnc1 | 3.845 |
| C-O | [CH2]NCCl + [O]c1cnnnc1 | 3.055 |
| C-O | [O]CNCCl + [c]1cnnnc1 | 4.335 |
| C-H | Cl[CH]NCOc1cnnnc1 + [H] | 4.181 |
| N-H | ClC[N]COc1cnnnc1 + [H] | 4.371 |
| C-H | ClCN[CH]Oc1cnnnc1 + [H] | 4.188 |
| C-H | ClCNCOc1[c]nnnc1 + [H] | 4.500 |

CN(C)C(O)(C#N)Cc1ccc([N+](=O)[O-])cc1:

| bond | radicals formed | bond dissociation enthalpy (eV) |
| --- | --- | --- |
| C-N | [CH3] + C[N]C(O)(C#N)Cc1ccc([N+](=O)[O-])cc1 | 3.460 |
| C-N | C[N]C + N#C[C](O)Cc1ccc([N+](=O)[O-])cc1 | 3.042 |
| C-O | CN(C)[C](C#N)Cc1ccc([N+](=O)[O-])cc1 + [OH] | 3.446 |
| C-C | CN(C)[C](O)Cc1ccc([N+](=O)[O-])cc1 + [C]#N | 4.748 |
| C-C | CN(C)[C](O)C#N + [CH2]c1ccc([N+](=O)[O-])cc1 | 2.687 |
| C-C | [CH2]C(O)(C#N)N(C)C + O=[N+]([O-])c1cc[c]cc1 | 4.519 |
| C-H | [CH2]N(C)C(O)(C#N)Cc1ccc([N+](=O)[O-])cc1 + [H] | 4.044 |
| O-H | CN(C)C([O])(C#N)Cc1ccc([N+](=O)[O-])cc1 + [H] | 4.582 |
| C-H | CN(C)C(O)(C#N)[CH]c1ccc([N+](=O)[O-])cc1 + [H] | 3.876 |
| C-H | CN(C)C(O)(C#N)Cc1[c]cc([N+](=O)[O-])cc1 + [H] | 4.896 |
| C-H | CN(C)C(O)(C#N)Cc1c[c]c([N+](=O)[O-])cc1 + [H] | 5.021 |

NCC(CC[N+](=O)[O-])C[N+](=O)[O-]:

| bond | radicals formed | bond dissociation enthalpy (eV) |
| --- | --- | --- |
| C-N | [NH2] + [CH2]C(CC[N+](=O)[O-])C[N+](=O)[O-] | 3.802 |
| C-C | [CH2]N + O=[N+]([O-])C[CH]CC[N+](=O)[O-] | 3.603 |
| C-C | NC[CH]C[N+](=O)[O-] + [CH2]C[N+](=O)[O-] | 3.917 |
| C-C | [CH2]C(CN)C[N+](=O)[O-] + [CH2][N+](=O)[O-] | 3.982 |
| C-C | NC[CH]CC[N+](=O)[O-] + [CH2][N+](=O)[O-] | 3.918 |
| N-H | [NH]CC(CC[N+](=O)[O-])C[N+](=O)[O-] + [H] | 4.352 |
| C-H | N[CH]C(CC[N+](=O)[O-])C[N+](=O)[O-] + [H] | 4.051 |
| C-H | NC[C](CC[N+](=O)[O-])C[N+](=O)[O-] + [H] | 4.231 |
| C-H | NCC([CH]C[N+](=O)[O-])C[N+](=O)[O-] + [H] | 4.334 |
| C-H | NCC(C[CH][N+](=O)[O-])C[N+](=O)[O-] + [H] | 4.206 |
| C-H | NCC([CH][N+](=O)[O-])CC[N+](=O)[O-] + [H] | 4.322 |
| C-N | [CH2]C(CN)CC[N+](=O)[O-] + O=[N+][O-] | 2.716 |

CC(C)(C)N1CCN(C2CC2)CC1:

| bond | radicals formed | bond dissociation enthalpy (eV) |
| --- | --- | --- |
| C-C | [CH3] + C[C](C)N1CCN(C2CC2)CC1 | 3.509 |
| C-N | C[C](C)C + C1CN(C2CC2)CC[N]1 | 3.310 |
| C-N | CC(C)(C)N1CC[N]CC1 + [CH]1CC1 | 3.992 |
| C-H | [CH2]C(C)(C)N1CCN(C2CC2)CC1 + [H] | 4.430 |
| C-H | CC(C)(C)N1[CH]CN(C2CC2)CC1 + [H] | 4.001 |
| C-H | CC(C)(C)N1C[CH]N(C2CC2)CC1 + [H] | 4.061 |
| C-H | CC(C)(C)N1CCN([C]2CC2)CC1 + [H] | 4.320 |
| C-H | CC(C)(C)N1CCN(C2[CH]C2)CC1 + [H] | 4.744 |

C1CC(C2CO2)O1:

| bond | radicals formed | bond dissociation enthalpy (eV) |
| --- | --- | --- |
| C-C | [CH]1CCO1 + [CH]1CO1 | 4.104 |
| C-H | [CH]1CC(C2CO2)O1 + [H] | 4.194 |
| C-H | [CH]1COC1C1CO1 + [H] | 4.456 |
| C-H | C1C[C](C2CO2)O1 + [H] | 4.057 |
| C-H | C1CC([C]2CO2)O1 + [H] | 4.454 |
| C-H | [CH]1OC1C1CCO1 + [H] | 4.524 |

O=Cc1cccc(S)c1NO:

| bond | radicals formed | bond dissociation enthalpy (eV) |
| --- | --- | --- |
| C-C | [CH]=O + ONc1[c]cccc1S | 4.324 |
| C-S | O=Cc1ccc[c]c1NO + [SH] | 3.779 |
| C-N | O=Cc1[c]c(S)ccc1 + [NH]O | 3.786 |
| N-O | [NH]c1c(S)cccc1C=O + [OH] | 2.121 |
| C-H | O=[C]c1cccc(S)c1NO + [H] | 3.981 |
| C-H | O=Cc1[c]ccc(S)c1NO + [H] | 4.909 |
| C-H | O=Cc1c[c]cc(S)c1NO + [H] | 4.952 |
| C-H | O=Cc1cc[c]c(S)c1NO + [H] | 4.895 |
| S-H | O=Cc1cccc([S])c1NO + [H] | 3.164 |
| N-H | O=Cc1cccc(S)c1[N]O + [H] | 3.371 |
| O-H | [O]Nc1c(S)cccc1C=O + [H] | 3.099 |